Calculated positions (Å) and forces (eV/Å, ±0.009), one bond to hydrogen stretched or pressed. Atoms in the order of the SMILES, hydrogens last

| molecule | bond | relaxed length (Å) | length (Å) | force on H, away from its neighbour (eV/Å) | energy above the relaxed shape (eV) |
| --- | --- | --- | --- | --- | --- |
| COc1ccc(/C=N\OC(=O)CC(F)(F)F)cc1 | C5–H23 | 1.08 | 0.96 | 6.59 | 0.37 |

COc1ccc(/C=N\OC(=O)CC(F)(F)F)cc1

atom x y z Fx Fy Fz
C1 -0.72 -4.99 1.62 -0.02 0.01 -0.02
O2 0.24 -4.70 0.61 -0.01 0.00 0.01
C3 0.36 -3.41 0.23 0.01 -0.06 0.00
C4 1.30 -3.16 -0.77 -0.10 0.06 0.08
C5 1.49 -1.87 -1.22 -4.32 -1.10 4.53
C6 0.76 -0.79 -0.70 -0.08 -0.09 0.10
C7 1.07 0.52 -1.27 -0.01 -0.04 0.02
N8 0.65 1.71 -1.05 0.00 0.04 0.00
O9 -0.35 1.73 -0.04 0.01 -0.02 -0.01
C10 -0.80 2.99 0.25 0.01 -0.01 0.01
O11 -1.66 3.09 1.08 0.00 0.01 -0.01
C12 -0.17 4.13 -0.50 -0.02 0.00 -0.01
C13 -0.72 5.47 -0.10 0.01 0.02 -0.01
F14 -2.02 5.58 -0.33 -0.01 0.00 -0.01
F15 -0.10 6.43 -0.81 -0.01 -0.01 0.01
F16 -0.51 5.74 1.19 0.00 0.00 0.00
C17 -0.19 -1.06 0.29 -0.02 0.04 0.01
C18 -0.39 -2.36 0.75 0.00 0.02 0.00
H19 -0.66 -6.06 1.78 0.01 -0.01 0.00
H20 -0.48 -4.47 2.55 0.00 0.00 0.00
H21 -1.73 -4.72 1.30 0.01 0.00 0.00
H22 1.87 -3.98 -1.17 0.01 0.00 -0.01
H23 2.14 -1.70 -1.90 4.48 1.14 -4.70
H24 1.83 0.52 -2.04 0.02 0.01 -0.02
H25 0.91 4.13 -0.34 0.02 0.00 0.00
H26 -0.32 4.00 -1.57 0.00 0.00 0.00
H27 -0.78 -0.26 0.72 0.00 -0.01 0.00
H28 -1.13 -2.53 1.52 0.01 0.00 -0.01